Tautomers (computed, gas phase, 298.15 K, from a machine-learned potential, ±3 kJ/mol):

tautomer A	tautomer B	ΔH (A to B) (kJ/mol)	ΔG (A to B) (kJ/mol)
C=CC(OC(O)=CC=C(O)O)c1cccs1	C=CC(OC(=O)CCC(=O)O)c1cccs1	-191.4	-192.3
C=CC(OC(=O)CC=C(O)O)c1cccs1	C=CC(OC(=O)CCC(=O)O)c1cccs1	-91.9	-94.4
C=CC(OC(O)=CCC(=O)O)c1cccs1	C=CC(OC(=O)CCC(=O)O)c1cccs1	-101.3	-103.8
C=CC(OC(=O)CC=C(C)O)=C(O)O	C=CC(OC(=O)CCC(C)=O)C(=O)O	-133.2	-137.0
C=CC(OC(O)=CC=C(C)O)=C(O)O	C=CC(OC(=O)CCC(C)=O)C(=O)O	-226.0	-229.9
C=CC(OC(=O)CC=C(C)O)C(=O)O	C=CC(OC(=O)CCC(C)=O)C(=O)O	-43.8	-48.4
C=CC(OC(O)=CCC(=C)O)C(=O)O	C=CC(OC(=O)CCC(C)=O)C(=O)O	-162.8	-167.2
C=CC(OC(O)=CCCO)[N+](=O)[O-]	C=CC(OC(=O)CCCO)[N+](=O)[O-]	-92.9	-92.0
C=CC(OC(=O)CCCO)=[N+]([O-])O	C=CC(OC(=O)CCCO)[N+](=O)[O-]	-39.6	-40.1
C=CC(OC(O)=CCCO)=[N+]([O-])O	C=CC(OC(=O)CCCO)[N+](=O)[O-]	-138.8	-139.2
C=CC(OC(O)=CCCl)S(C)(=O)=O	C=CC(OC(=O)CCCl)S(C)(=O)=O	-87.9	-89.3
C=CC(OC(O)=CCN)c1ccc(C)cc1	C=CC(OC(=O)CCN)c1ccc(C)cc1	-93.5	-95.3
C=CC(OC(O)=CCN)c1ccc([N+](=O)[O-])cc1	C=CC(OC(=O)CCN)c1ccc([N+](=O)[O-])cc1	-88.8	-90.7